**Computed conformers (gas phase, atoms numbered as in the SMILES, hydrogens last, ±0.4 kJ/mol)**

C1CC[C@@H](C[C@@H]2CCC[C@@H]3CNCC[C@@H]3O2)CNC1

conformer  shape                                                                        energy above the lowest (kJ/mol)
1          C3-C4-C5-C6 -176°; C4-C5-C6-C7 172°; C9 on C10 equatorial; O16 on C15 axial  0.00
2          C3-C4-C5-C6 -159°; C4-C5-C6-C7 55°; C9 on C10 equatorial; O16 on C15 axial   2.61
3          C3-C4-C5-C6 -53°; C4-C5-C6-C7 -63°; C9 on C10 equatorial; O16 on C15 axial   3.26
4          C3-C4-C5-C6 -179°; C4-C5-C6-C7 178°; C9 on C10 axial; O16 on C15 equatorial  5.36
5          C3-C4-C5-C6 -174°; C4-C5-C6-C7 -98°; C9 on C10 equatorial; O16 on C15 axial  7.65

CC(=O)Nc1cc2c(Cl)noc2c(/C(=C/C#N)S(N)(=O)=O)c1C=O

conformer  shape                                                                                                                                  energy above the lowest (kJ/mol)
1          C1-C2-N4-C5 -178°; C2-N4-C5-C6 -1°; C12-C13-C14-C15 77°; C13-C14-S18-N19 60°; C14-S18-N19-H31 -120°; hydrogen bond N4-H···O24 1.81 Å   0.00
2          C1-C2-N4-C5 -177°; C2-N4-C5-C6 -2°; C12-C13-C14-C15 78°; C13-C14-S18-N19 60°; C14-S18-N19-H31 -120°; hydrogen bond N4-H···O24 1.81 Å   0.01
3          C1-C2-N4-C5 -177°; C2-N4-C5-C6 0°; C12-C13-C14-C15 -87°; C13-C14-S18-N19 -133°; C14-S18-N19-H31 111°; hydrogen bond N4-H···O24 1.81 Å  0.24
4          C1-C2-N4-C5 176°; C2-N4-C5-C6 -2°; C12-C13-C14-C15 59°; C13-C14-S18-N19 -134°; C14-S18-N19-H31 -99°; hydrogen bond N4-H···O24 1.82 Å   1.61

CC(=O)Nc1cc2c(Cl)noc2c(/C(=C\C#N)S(N)(=O)=O)c1C=O

conformer  shape                                                                                                                                energy above the lowest (kJ/mol)
1          C1-C2-N4-C5 177°; C2-N4-C5-C6 1°; C12-C13-C14-C15 -83°; C13-C14-S18-N19 -60°; C14-S18-N19-H31 -65°; hydrogen bond N4-H···O24 1.81 Å  0.00
2          C1-C2-N4-C5 -177°; C2-N4-C5-C6 -1°; C12-C13-C14-C15 80°; C13-C14-S18-N19 56°; C14-S18-N19-H31 104°; hydrogen bond N4-H···O24 1.81 Å  1.67
3          C1-C2-N4-C5 179°; C2-N4-C5-C6 1°; C12-C13-C14-C15 80°; C13-C14-S18-N19 57°; C14-S18-N19-H31 104°; hydrogen bond N4-H···O24 1.81 Å    1.88
4          C1-C2-N4-C5 176°; C2-N4-C5-C6 4°; C12-C13-C14-C15 -85°; C13-C14-S18-N19 66°; C14-S18-N19-H31 -116°; hydrogen bond N4-H···O24 1.82 Å  8.87
5          C1-C2-N4-C5 177°; C2-N4-C5-C6 4°; C12-C13-C14-C15 119°; C13-C14-S18-N19 94°; C14-S18-N19-H31 -91°; hydrogen bond N4-H···O24 1.80 Å   12.18

NC(=O)C/N=C/CC=O

conformer  shape                                                                                       energy above the lowest (kJ/mol)
1          H10-N1-C2-O3 2°; N1-C2-C4-N5 -16°; C2-C4-N5-C6 -132°; N5-C6-C7-C8 128°; C6-C7-C8-O9 1°      0.00
2          H10-N1-C2-O3 -178°; N1-C2-C4-N5 -14°; C2-C4-N5-C6 -136°; N5-C6-C7-C8 -127°; C6-C7-C8-O9 0°  0.37
3          H10-N1-C2-O3 -1°; N1-C2-C4-N5 15°; C2-C4-N5-C6 133°; N5-C6-C7-C8 -100°; C6-C7-C8-O9 -115°   2.86

C=CCC(=O)[C@@H]1SN[C@@H](N(C)C)[C@@]1(C)O[C@H](CN)SC

conformer  shape                                                                                           energy above the lowest (kJ/mol)
1          C1-C2-C3-C4 -126°; C2-C3-C4-O5 -8°; C3-C4-C6-S7 -82°; N8-C9-N10-C11 -71°; C9-C13-O15-C16 -180°  0.00
2          C1-C2-C3-C4 118°; C2-C3-C4-O5 72°; C3-C4-C6-S7 37°; N8-C9-N10-C11 -79°; C9-C13-O15-C16 -178°    3.34
3          C1-C2-C3-C4 128°; C2-C3-C4-O5 -5°; C3-C4-C6-S7 35°; N8-C9-N10-C11 45°; C9-C13-O15-C16 -177°     7.82
4          C1-C2-C3-C4 -32°; C2-C3-C4-O5 98°; C3-C4-C6-S7 22°; N8-C9-N10-C11 -151°; C9-C13-O15-C16 -72°    18.27
5          C1-C2-C3-C4 129°; C2-C3-C4-O5 8°; C3-C4-C6-S7 -127°; N8-C9-N10-C11 64°; C9-C13-O15-C16 143°     19.00

C=CCC(=O)[C@@H]1SN[C@@H](N(C)C)[C@]1(C)O[C@@H](CN)SC

conformer  shape                                                                                            energy above the lowest (kJ/mol)
1          C1-C2-C3-C4 -126°; C2-C3-C4-O5 -3°; C3-C4-C6-S7 -103°; N8-C9-N10-C11 175°; C9-C13-O15-C16 -174°  0.00
2          C1-C2-C3-C4 -126°; C2-C3-C4-O5 -6°; C3-C4-C6-S7 60°; N8-C9-N10-C11 -42°; C9-C13-O15-C16 150°     2.43
3          C1-C2-C3-C4 107°; C2-C3-C4-O5 -109°; C3-C4-C6-S7 -138°; N8-C9-N10-C11 -85°; C9-C13-O15-C16 58°   3.70
4          C1-C2-C3-C4 118°; C2-C3-C4-O5 -5°; C3-C4-C6-S7 -94°; N8-C9-N10-C11 173°; C9-C13-O15-C16 160°     7.28
5          C1-C2-C3-C4 111°; C2-C3-C4-O5 97°; C3-C4-C6-S7 -85°; N8-C9-N10-C11 -94°; C9-C13-O15-C16 -155°    10.31